**Geometry, computed (isolated molecules, Å, at the energy minimum)**

C=C/C=C(/S)C(=O)C(F)(F)F, C6H5F3OS:

16
C=C/C=C(/S)C(=O)C(F)(F)F C6H5F3OS
C -2.5033 1.0848 -1.7514
C -1.6110 0.3560 -1.0664
C -0.2716 0.8599 -0.8373
C 0.7347 0.2689 -0.1539
S 2.3266 1.0481 -0.1689
C 0.5704 -1.0718 0.4681
O -0.1472 -1.9395 0.0383
C 1.3451 -1.3722 1.7788
F 2.6132 -1.6919 1.5259
F 0.7846 -2.3776 2.4252
F 1.3397 -0.3059 2.5901
H -2.2400 2.0516 -2.1598
H -3.5081 0.7280 -1.9201
H -1.8787 -0.6146 -0.6789
H -0.0634 1.8439 -1.2430
H 2.5090 1.1324 1.1536

Rotational constants (GHz): 1.392, 0.663, 0.508

C=C/C=C(\S)C(=O)C(F)(F)F, C6H5F3OS:

16
C=C/C=C(\S)C(=O)C(F)(F)F C6H5F3OS
C -0.8581 -2.7495 1.0657
C -0.6812 -1.9462 0.0066
C -0.1920 -0.5945 0.1452
C 0.0042 0.2618 -0.8860
S -0.3283 -0.1944 -2.5483
C 0.5109 1.6335 -0.6854
O 0.7089 2.4137 -1.5867
C 0.8119 2.1214 0.7556
F -0.2836 2.0710 1.5202
F 1.7512 1.3661 1.3340
F 1.2421 3.3675 0.7387
H -0.6365 -2.4063 2.0673
H -1.2255 -3.7579 0.9518
H -0.9086 -2.3096 -0.9878
H 0.0251 -0.2653 1.1515
H 0.0594 0.9886 -3.0424

Rotational constants (GHz): 1.267, 0.701, 0.490

CC(=O)Oc1ccc([N+](=O)[O-])s1, C6H5NO4S:

17
CC(=O)Oc1ccc([N+](=O)[O-])s1 C6H5NO4S
C 1.3112 1.0782 3.2345
C 1.3456 0.7478 1.7766
O 2.2920 0.7987 1.0498
O 0.0898 0.3630 1.3719
C -0.1568 -0.0040 0.0805
C 0.6162 0.0044 -1.0512
C -0.1194 -0.4716 -2.1672
C -1.3930 -0.8115 -1.8282
N -2.4016 -1.3206 -2.7087
O -3.4951 -1.5702 -2.2117
O -2.1051 -1.4694 -3.8846
S -1.7636 -0.5776 -0.1705
H 0.9861 0.2067 3.7984
H 2.3001 1.3856 3.5526
H 0.5919 1.8749 3.4113
H 1.6396 0.3266 -1.0825
H 0.2621 -0.5612 -3.1711

Rotational constants (GHz): 2.797, 0.405, 0.355

Nc1ccc(-c2cccs2)cc1, C10H9NS:

21
Nc1ccc(-c2cccs2)cc1 C10H9NS
N -3.5732 1.9395 -0.4343
C -2.3472 1.2961 -0.2580
C -1.8240 0.4745 -1.2588
C -0.6370 -0.2120 -1.0592
C 0.0751 -0.0964 0.1383
C 1.3418 -0.8086 0.3211
C 2.2514 -1.1835 -0.6354
C 3.3786 -1.8622 -0.1009
C 3.3120 -1.9950 1.2563
S 1.8770 -1.3039 1.8842
C -0.4581 0.7229 1.1364
C -1.6504 1.4047 0.9464
H -3.7004 2.7539 0.1426
H -3.8065 2.1305 -1.3941
H -2.3607 0.3613 -2.1918
H -0.2640 -0.8611 -1.8395
H 2.1257 -0.9548 -1.6830
H 4.2034 -2.2249 -0.6942
H 4.0236 -2.4582 1.9179
H 0.0754 0.8438 2.0703
H -2.0426 2.0334 1.7356

Rotational constants (GHz): 2.790, 0.427, 0.377

Cc1cc(Cl)cc(C2CC2)c1, C10H11Cl:

22
Cc1cc(Cl)cc(C2CC2)c1 C10H11Cl
C -0.3479 -2.3508 2.4340
C 0.1201 -1.2071 1.5790
C 1.2070 -0.4317 1.9728
C 1.6001 0.6374 1.1792
Cl 2.9574 1.5981 1.6732
C 0.9433 0.9574 0.0029
C -0.1469 0.1848 -0.4030
C -0.8846 0.4798 -1.6547
C -1.0668 1.9033 -2.1193
C -0.1561 0.9871 -2.8746
C -0.5413 -0.8889 0.3937
H 0.4713 -2.7636 3.0192
H -1.1194 -2.0197 3.1301
H -0.7710 -3.1474 1.8249
H 1.7476 -0.6540 2.8819
H 1.2888 1.7970 -0.5837
H -1.7132 -0.1877 -1.8449
H -0.6188 2.6745 -1.5103
H -2.0130 2.1657 -2.5664
H 0.9092 1.1371 -2.7782
H -0.4820 0.6225 -3.8364
H -1.3836 -1.4938 0.0805

Rotational constants (GHz): 1.139, 0.729, 0.462

NC[C@@H]1S[C@@H](CCC(F)(F)F)S[C@@H]2[C@@H]1NC[C@H]2N, C10H18F3N3S2:

36
NC[C@@H]1S[C@@H](CCC(F)(F)F)S[C@@H]2[C@@H]1NC[C@H]2N C10H18F3N3S2
N -0.2751 -3.3049 -0.0863
C -0.6289 -2.0185 0.5212
C 0.6119 -1.2749 1.0186
S 0.1187 0.1694 2.0132
C -0.5413 1.2689 0.7303
C -1.0592 2.5422 1.3946
C -2.2120 2.3501 2.3763
C -3.5089 1.9302 1.7389
F -3.8553 2.7353 0.7252
F -4.5097 1.9597 2.6269
F -3.4653 0.6825 1.2454
S 0.6926 1.7582 -0.5044
C 1.1006 0.1122 -1.0990
C 1.6304 -0.8377 -0.0296
N 2.2266 -1.9395 -0.7912
C 2.7393 -1.3500 -2.0424
C 2.2637 0.1175 -2.0964
N 2.0036 0.5514 -3.4548
H 0.1058 -3.9265 0.6164
H -1.1053 -3.7538 -0.4496
H -1.1402 -1.4262 -0.2381
H -1.3172 -2.1114 1.3655
H 1.1274 -1.9101 1.7451
H -1.3493 0.7597 0.2091
H -1.3630 3.2339 0.6075
H -0.2316 3.0104 1.9296
H -2.4156 3.2945 2.8790
H -1.9745 1.6085 3.1372
H 0.2228 -0.3256 -1.5868
H 2.4253 -0.3104 0.5078
H 1.4935 -2.6079 -0.9954
H 2.3506 -1.8912 -2.9066
H 3.8263 -1.3999 -2.0860
H 3.0447 0.7653 -1.6906
H 1.2439 0.0148 -3.8555
H 1.7247 1.5238 -3.4749

Rotational constants (GHz): 0.593, 0.199, 0.175